# Computed geometry and vibrations (gas phase, Å, at the energy minimum)

## O=C(O)c1cc(CO)n[nH]1, C5H6N2O3

Vibrational wavenumbers, cm⁻¹: 24, 81, 114, 148, 210, 293, 344, 386, 458, 520, 563, 599, 655, 684, 716, 776, 792, 856, 964, 998, 1029, 1067, 1132, 1181, 1187, 1225, 1296, 1355, 1390, 1418, 1450, 1492, 1507, 1515, 1605, 1797, 3052, 3116, 3281, 3662, 3773, 3836
Zero-point energy: 314.3 kJ/mol
Entropy at 298.15 K (vibrations below 60 cm^-1 counted as 60): 397.7 J/(mol K)
Rotational constants (GHz): 3.499, 0.724, 0.624

16
O=C(O)c1cc(CO)n[nH]1
H -2.1320 -1.1504 0.8693
O 2.9519 0.1822 1.2440
N -1.2505 -0.7944 0.5430
H 2.3607 -1.8176 1.1823
H 0.7876 1.0670 -1.1443
C -1.0764 0.2054 -0.3519
O -1.9192 1.8258 -1.8033
C -2.2478 0.8666 -0.9254
O -3.3842 0.5786 -0.6390
C 0.2843 0.3582 -0.5126
H -2.7509 2.1980 -2.1227
N -0.0991 -1.3041 0.9776
C 2.2905 -0.8977 0.5997
H 2.5123 0.3362 2.0828
H 2.8234 -1.0429 -0.3376
C 0.8494 -0.6111 0.3381

## O=C(O)c1cc(F)[nH]n1, C4H3FN2O2

Vibrational wavenumbers, cm⁻¹: 90, 153, 174, 349, 377, 420, 502, 549, 620, 650, 678, 683, 762, 786, 828, 987, 1046, 1111, 1185, 1228, 1321, 1365, 1449, 1506, 1538, 1642, 1842, 3302, 3673, 3720
Zero-point energy: 206.6 kJ/mol
Entropy at 298.15 K (vibrations below 60 cm^-1 counted as 60): 354.8 J/(mol K)
Rotational constants (GHz): 4.697, 1.026, 0.842

12
O=C(O)c1cc(F)[nH]n1
C -1.6770 -0.8761 0.2846
N 0.7288 -0.8510 -0.0583
H -0.9294 2.0192 0.0189
C -0.3997 -0.1576 0.0628
N 1.6751 0.0827 -0.2440
H -0.6265 -2.4371 0.2395
O -2.7308 -0.3152 0.3942
C 1.1475 1.3237 -0.2378
F 1.9365 2.3636 -0.4041
H 2.6374 -0.1758 -0.3669
O -1.5605 -2.2105 0.3538
C -0.2012 1.2340 -0.0427

## O=C(O)c1cc(S)[nH]n1, C4H4N2O2S

Vibrational wavenumbers, cm⁻¹: 82, 125, 147, 171, 278, 298, 357, 524, 554, 570, 621, 636, 692, 743, 790, 858, 964, 993, 1013, 1092, 1191, 1223, 1275, 1354, 1406, 1457, 1514, 1560, 1840, 2687, 3290, 3656, 3724
Zero-point energy: 225.4 kJ/mol
Entropy at 298.15 K (vibrations below 60 cm^-1 counted as 60): 378.0 J/(mol K)
Rotational constants (GHz): 4.439, 0.721, 0.623

13
O=C(O)c1cc(S)[nH]n1
N -0.4337 1.4269 -0.0767
H -2.4061 -1.2480 0.8119
S 2.0277 2.4117 -0.6881
C -0.7012 -2.0174 0.5994
H 1.9125 2.3133 -2.0186
O 0.0399 -2.9597 0.6165
N -1.1433 0.3536 0.2606
O -2.0077 -2.1263 0.8881
H 1.9308 -0.7851 -0.1449
C -0.2582 -0.6450 0.2611
H -0.8727 2.3290 -0.1373
C 0.8806 1.1494 -0.2957
C 1.0313 -0.2025 -0.0764

## O=Cc1cc(Br)n[nH]1, C4H3BrN2O

Vibrational wavenumbers, cm⁻¹: 90, 144, 225, 265, 305, 338, 547, 592, 657, 692, 773, 821, 967, 1008, 1042, 1116, 1197, 1304, 1350, 1406, 1420, 1494, 1583, 1741, 2990, 3281, 3655
Zero-point energy: 185.4 kJ/mol
Entropy at 298.15 K (vibrations below 60 cm^-1 counted as 60): 359.4 J/(mol K)
Rotational constants (GHz): 7.367, 0.580, 0.538

11
O=Cc1cc(Br)n[nH]1
Br 1.5121 2.3796 -2.1610
H -1.2679 0.8875 -1.3760
C -0.2994 -0.2911 0.2293
N 1.7554 0.5582 -0.0741
C -1.2870 -1.1512 0.8753
O -1.0009 -1.8955 1.7884
H -2.3115 -1.0825 0.4819
C 0.9118 1.1072 -0.9424
C -0.3964 0.6183 -0.8084
N 0.9931 -0.2868 0.6251
H 1.3905 -0.8437 1.3619

## O=Cc1cc(C(=O)O)n[nH]1, C5H4N2O3

Vibrational wavenumbers, cm⁻¹: 82, 96, 131, 209, 230, 298, 357, 510, 569, 601, 620, 639, 704, 735, 783, 788, 862, 996, 1009, 1042, 1107, 1207, 1233, 1328, 1350, 1390, 1432, 1488, 1518, 1593, 1743, 1841, 3001, 3284, 3647, 3735
Zero-point energy: 252.2 kJ/mol
Entropy at 298.15 K (vibrations below 60 cm^-1 counted as 60): 381.0 J/(mol K)
Rotational constants (GHz): 4.644, 0.720, 0.623

14
O=Cc1cc(C(=O)O)n[nH]1
C -0.1895 1.1679 -0.3654
C -0.0201 -0.9297 0.2570
H 1.5811 -2.4313 0.9691
O 0.3108 3.3905 -0.9092
C -0.9485 0.0315 -0.1711
N 1.2163 -0.4274 0.3228
O 0.8194 -3.0257 1.0062
H -1.5867 2.7030 -1.0293
N 1.0898 0.8369 -0.0576
C -0.2688 -2.3444 0.6187
H -2.0055 -0.0994 -0.3139
H 1.8859 1.4510 -0.0956
C -0.5270 2.5216 -0.8025
O -1.3572 -2.8445 0.5707

## O=[N+]([O-])c1cc(C2CC2)[nH]n1, C6H7N3O2

Vibrational wavenumbers, cm⁻¹: 7, 58, 116, 119, 240, 245, 379, 421, 438, 541, 562, 651, 662, 704, 773, 794, 819, 828, 839, 920, 924, 1001, 1023, 1062, 1074, 1086, 1122, 1157, 1208, 1210, 1229, 1260, 1372, 1418, 1453, 1465, 1476, 1506, 1539, 1604, 1620, 3151, 3154, 3172, 3240, 3253, 3290, 3663
Zero-point energy: 358.0 kJ/mol
Entropy at 298.15 K (vibrations below 60 cm^-1 counted as 60): 405.2 J/(mol K)
Rotational constants (GHz): 2.976, 0.623, 0.537

18
O=[N+]([O-])c1cc(C2CC2)[nH]n1
H -0.8106 0.8419 1.2715
H -1.6110 0.7803 -2.9253
H -1.9870 0.8824 -1.1439
H 0.4204 2.2262 -2.5730
C -1.2380 0.9019 -1.9207
H 1.5254 -1.9720 -0.7764
C -0.0319 1.7609 -1.7115
O 0.7184 -1.9627 3.8601
N 1.0370 -1.4456 -0.0744
C 0.3692 -0.9607 1.8269
H 0.0372 2.3236 -0.7930
O -0.5068 -0.1691 3.7615
C 0.0879 0.2617 -1.5904
N 0.1866 -1.0474 3.2599
C 0.2816 -0.3331 -0.2626
N 1.1091 -1.8552 1.1983
H 0.5935 -0.2522 -2.3961
C -0.1812 0.0193 0.9892